**Electron affinities of radicals, calculated (isolated molecules, 298.15 K, ±0.6 kcal/mol)**

radical,anion,electron affinity (kcal/mol)
CC(C)[CH]C(=O)Nc1cccc(C(F)(F)F)c1,CC(C)[CH-]C(=O)Nc1cccc(C(F)(F)F)c1,48.2
CC(C)CC(=O)[N]c1cccc(C(F)(F)F)c1,CC(C)CC(=O)[N-]c1cccc(C(F)(F)F)c1,71.5
CC(C)[CH]C(=O)Nc1cccc(C(N)=O)c1,CC(C)[CH-]C(=O)Nc1cccc(C(N)=O)c1,48.2
CC(C)CC(=O)[N]c1cccc(C(N)=O)c1,CC(C)CC(=O)[N-]c1cccc(C(N)=O)c1,70.3
CC(C)CC(=O)Nc1cccc(C([NH])=O)c1,CC(C)CC(=O)Nc1cccc(C([NH-])=O)c1,73.6
CC(C)[CH]C(=O)Nc1cccc(C2CC2)c1,CC(C)[CH-]C(=O)Nc1cccc(C2CC2)c1,42.8
CC(C)CC(=O)[N]c1cccc(C2CC2)c1,CC(C)CC(=O)[N-]c1cccc(C2CC2)c1,62.4
CC(C)[CH]C(=O)Nc1cccc(C=O)c1,CC(C)[CH-]C(=O)Nc1cccc(C=O)c1,47.4
CC(C)CC(=O)[N]c1cccc(C=O)c1,CC(C)CC(=O)[N-]c1cccc(C=O)c1,74.1
CC(C)[CH]C(=O)Nc1cccc(CN)c1,CC(C)[CH-]C(=O)Nc1cccc(CN)c1,43.9
CC(C)CC(=O)[N]c1cccc(CN)c1,CC(C)CC(=O)[N-]c1cccc(CN)c1,64.5
CC(C)CC(=O)Nc1cccc(C[NH])c1,CC(C)CC(=O)Nc1cccc(C[NH-])c1,28.4
CC(C)[CH]C(=O)Nc1cccc(CO)c1,CC(C)[CH-]C(=O)Nc1cccc(CO)c1,44.8
CC(C)CC(=O)[N]c1cccc(CO)c1,CC(C)CC(=O)[N-]c1cccc(CO)c1,66.1
CC(C)CC(=O)Nc1cccc(C[O])c1,CC(C)CC(=O)Nc1cccc(C[O-])c1,53.9
CC(C)[CH]C(=O)Nc1cccc(F)c1,CC(C)[CH-]C(=O)Nc1cccc(F)c1,45.4
CC(C)CC(=O)[N]c1cccc(F)c1,CC(C)CC(=O)[N-]c1cccc(F)c1,67.6
CC(C)[CH]C(=O)Nc1cccc(N)c1,CC(C)[CH-]C(=O)Nc1cccc(N)c1,41.3
CC(C)CC(=O)[N]c1cccc(N)c1,CC(C)CC(=O)[N-]c1cccc(N)c1,61.5
CC(C)CC(=O)Nc1cccc([NH])c1,CC(C)CC(=O)Nc1cccc([NH-])c1,45.1